Computed bonds broken and formed (gas phase, 298.15 K, bond dissociation enthalpies in kJ/mol, ±2 kJ/mol)

COc1cscn1 + ClCl → ClCOc1cscn1 + Cl
Broken: C-H in COc1cscn1 411.0, Cl-Cl in ClCl 242.0
Formed: C-Cl in ClCOc1cscn1 347.9, H-Cl in Cl 431.1
ΔH = 653.0 - 779.0 = -126.0 kJ/mol

C#CCC(=O)OCCl + Cl → C#CCCl + O=COCCl
Broken: C-C in C#CCC(=O)OCCl 335.6, Cl-H in Cl 431.1
Formed: C-Cl in C#CCCl 291.3, C-H in O=COCCl 410.2
ΔH = 766.7 - 701.5 = 65.2 kJ/mol

NCNC(=O)OCC=O + N → NC=O + COC(=O)NCN
Broken: C-C in NCNC(=O)OCC=O 340.2, N-H in N 448.6
Formed: C-N in NC=O 416.0, C-H in COC(=O)NCN 414.8
ΔH = 788.8 - 830.8 = -42.0 kJ/mol